## Tautomers (computed, gas phase, 298.15 K, from a machine-learned potential, ±1.7 kJ/mol)

tautomer A,tautomer B,ΔH (A to B) (kJ/mol),ΔG (A to B) (kJ/mol)
N=C(CO)C(=O)OCCc1ccccc1,NC(C=O)C(=O)OCCc1ccccc1,-13.7,-15.2
N=C(C=O)C(O)OCCc1ccccc1,NC(C=O)C(=O)OCCc1ccccc1,-89.9,-91.7
NC(=CO)C(=O)OCCc1ccccc1,NC(C=O)C(=O)OCCc1ccccc1,5.0,6.0
NC(=CO)C(=O)OCF,NC(C=O)C(=O)OCF,3.8,0.3
N=C(CO)C(=O)OCF,NC(C=O)C(=O)OCF,-15.6,-17.4
NC(C=O)=C(O)OCF,NC(C=O)C(=O)OCF,-27.6,-31.3
N=C(C=O)C(O)OCF,NC(C=O)C(=O)OCF,-72.8,-75.1
NC(=CO)C(=O)OCO,NC(C=O)C(=O)OCO,10.2,9.0
N=C(CO)C(=O)OCO,NC(C=O)C(=O)OCO,-13.9,-15.3
NC(C=O)=C(O)OCO,NC(C=O)C(=O)OCO,-51.4,-53.3
N=C(C=O)C(O)OCO,NC(C=O)C(=O)OCO,-87.8,-87.2
N=C(C=O)C(O)OCS,NC(C=O)C(=O)OCS,-83.6,-85.2
NC(C=O)=C(O)OCS,NC(C=O)C(=O)OCS,-52.5,-53.8
N=C(CO)C(=O)OCS,NC(C=O)C(=O)OCS,-14.5,-15.9
NC(=CO)C(=O)OCS,NC(C=O)C(=O)OCS,8.5,7.5
NC(C=O)=C(O)OC=[N+]([O-])O,NC(C=O)C(=O)OC[N+](=O)[O-],-102.5,-104.2
N=C(CO)C(=O)OC[N+](=O)[O-],NC(C=O)C(=O)OC[N+](=O)[O-],-18.5,-19.7
N=C(C=O)C(O)OC[N+](=O)[O-],NC(C=O)C(=O)OC[N+](=O)[O-],-71.7,-72.8
NC(C=O)C(O)OCBr,NC(CO)C(=O)OCBr,-43.0,-43.7
NC(=CO)C(O)OCBr,NC(CO)C(=O)OCBr,-70.8,-69.8
NC(CO)=C(O)OCBr,NC(CO)C(=O)OCBr,-83.6,-84.5
N=C(CO)C(O)OCBr,NC(CO)C(=O)OCBr,-67.0,-70.5
N=C(CO)C(O)OCF,NC(CO)C(=O)OCF,-68.1,-71.5
NC(=CO)C(O)OCF,NC(CO)C(=O)OCF,-73.1,-72.2
NC(C=O)C(O)OCF,NC(CO)C(=O)OCF,-50.2,-51.5
NC(CO)=C(O)OCF,NC(CO)C(=O)OCF,-87.7,-88.3
NC(CO)=C(O)OCO,NC(CO)C(=O)OCO,-104.1,-105.3
N=C(CO)C(O)OCO,NC(CO)C(=O)OCO,-87.7,-87.0
NC(C=O)C(O)OCO,NC(CO)C(=O)OCO,-65.2,-64.4
NC(=CO)C(O)OCO,NC(CO)C(=O)OCO,-87.3,-86.7
NC(C=O)C(O)OC=[N+]([O-])O,NC(CO)C(=O)OC[N+](=O)[O-],-108.0,-106.1
NC(CO)=C(O)OC=[N+]([O-])O,NC(CO)C(=O)OC[N+](=O)[O-],-151.7,-151.6
NC(C=O)C(O)OC[N+](=O)[O-],NC(CO)C(=O)OC[N+](=O)[O-],-45.7,-45.8
N=C(CO)C(O)OC[N+](=O)[O-],NC(CO)C(=O)OC[N+](=O)[O-],-65.5,-69.5
N=C(Cc1ccccc1)C(O)OCBr,NC(Cc1ccccc1)C(=O)OCBr,-58.1,-58.6
NC(Cc1ccccc1)=C(O)OCBr,NC(Cc1ccccc1)C(=O)OCBr,-81.9,-82.4
NC(=Cc1ccccc1)C(O)OCBr,NC(Cc1ccccc1)C(=O)OCBr,-67.9,-68.6
NC(=Cc1ccccc1)C(O)OCC(=O)O,NC(Cc1ccccc1)C(=O)OCC(=O)O,-75.3,-76.2
NC(=Cc1ccccc1)C(O)OC=C(O)O,NC(Cc1ccccc1)C(=O)OCC(=O)O,-170.1,-173.1
NC(Cc1ccccc1)C(=O)OC=C(O)O,NC(Cc1ccccc1)C(=O)OCC(=O)O,-96.9,-95.3
N=C(Cc1ccccc1)C(O)OC=C(O)O,NC(Cc1ccccc1)C(=O)OCC(=O)O,-167.6,-170.2
NC(Cc1ccccc1)=C(O)OCC(F)(F)F,NC(Cc1ccccc1)C(=O)OCC(F)(F)F,-91.7,-92.3
N=C(Cc1ccccc1)C(O)OCC(F)(F)F,NC(Cc1ccccc1)C(=O)OCC(F)(F)F,-72.4,-73.6
NC(=Cc1ccccc1)C(O)OCC(F)(F)F,NC(Cc1ccccc1)C(=O)OCC(F)(F)F,-78.2,-78.4